Calculated proton affinities (isolated molecules, 298.15 K, machine-learned potential, ±0.5 kcal/mol)

**C#CCCOCc1ccc(N)cc1**

| ion formed | atom | proton affinity (kcal/mol) |
| --- | --- | --- |
| C#CCCOCc1ccc([NH3+])cc1 | N | 212.3 |
| C#CCC[OH+]Cc1ccc(N)cc1 | O | 209.1 |

**OCCCc1ccccc1**

| ion formed | atom | proton affinity (kcal/mol) |
| --- | --- | --- |
| [OH2+]CCCc1ccccc1 | O | 200.0 |

**CN(C)c1cc(-c2ccccc2)ccn1**

| ion formed | atom | proton affinity (kcal/mol) |
| --- | --- | --- |
| CN(C)c1cc(-c2ccccc2)cc[nH+]1 | N | 236.6 |
| C[NH+](C)c1cc(-c2ccccc2)ccn1 | N | 225.8 |

**COC(=O)COC=CC=O**

| ion formed | atom | proton affinity (kcal/mol) |
| --- | --- | --- |
| COC(=O)COC=CC=[OH+] | O | 212.7 |

**BrN1CC1**

| ion formed | atom | proton affinity (kcal/mol) |
| --- | --- | --- |
| Br[NH+]1CC1 | N | 205.1 |

**CN(C)C=CC(O)B(O)O**

| ion formed | atom | proton affinity (kcal/mol) |
| --- | --- | --- |
| C[NH+](C)C=CC(O)B(O)O | N | 222.3 |

**O=C(C=CCCl)CS**

| ion formed | atom | proton affinity (kcal/mol) |
| --- | --- | --- |
| [OH+]=C(C=CCCl)CS | O | 204.7 |

**CC(C)(C)CC(=N)C=O**

| ion formed | atom | proton affinity (kcal/mol) |
| --- | --- | --- |
| CC(C)(C)CC(=[NH2+])C=O | N | 215.3 |
| CC(C)(C)CC(=N)C=[OH+] | O | 193.3 |

**CS(=O)CC(N)=S**

| ion formed | atom | proton affinity (kcal/mol) |
| --- | --- | --- |
| CS(=[OH+])CC(N)=S | O | 211.9 |
| CS(=O)CC(N)=[SH+] | S | 209.4 |

**C#Cc1nnn[nH]1**

| ion formed | atom | proton affinity (kcal/mol) |
| --- | --- | --- |
| C#Cc1[nH]nn[nH+]1 | N | 203.7 |
| C#Cc1n[nH+]n[nH]1 | N | 201.5 |
| C#Cc1nn[nH+][nH]1 | N | 186.3 |